Reaction thermochemistry, calculated (isolated molecules, 298.15 K, ±0.7 kcal/mol)

| reaction | type | reaction enthalpy (kcal/mol) | Gibbs energy of reaction (kcal/mol) |
| --- | --- | --- | --- |
| O=C=C(CCl)Oc1ccccc1 + C -> CCCl + O=C=COc1ccccc1 | exchange of groups with methane | 4.2 | 2.0 |
| O=C=C(CCl)Oc1ccccc1 + ClCl -> O=C=C(CCl)Oc1cccc(Cl)c1 + Cl | chlorination of the aromatic ring | -29.1 | -28.4 |
| O=C=C(CCl)Oc1ccccc1 + ClCl -> O=C=C(CCl)Oc1ccccc1Cl + Cl | chlorination of the aromatic ring | -27.3 | -26.5 |
| O=C=C(CCl)Oc1ccccc1 + O[N+](=O)[O-] -> O=C=C(CCl)Oc1ccccc1[N+](=O)[O-] + O | nitration of the aromatic ring with nitric acid | -24.4 | -22.6 |
| O=C=C(CO)c1cccs1 + ClCl -> O=C=C(CO)c1sccc1Cl + Cl | chlorination of the aromatic ring | -28.6 | -27.8 |
| O=C=C(CO)c1cccs1 + C -> CC(=C=O)c1cccs1 + CO | exchange of groups with methane | 5.9 | 3.8 |
| O=C=C(CO)c1cccs1 -> O=C=C(C=O)c1cccs1 + [H][H] | loss of hydrogen from the alcohol | 12.5 | 4.2 |
| O=C=C(CO)c1cccs1 + ClCl -> O=C=C(CO)c1ccc(Cl)s1 + Cl | chlorination of the aromatic ring | -25.1 | -24.8 |
| O=C=C(CS)CC(=O)O + CO -> COC(=O)CC(=C=O)CS + O | esterification with methanol | -5.1 | -3.8 |
| O=C=C(CS)CC(=O)O + C -> CC(=C=O)CC(=O)O + CS | exchange of groups with methane | 4.2 | 1.8 |
| O=C=C(CS)CC(=O)O + C -> CC(=C=O)CS + CC(=O)O | exchange of groups with methane | 1.8 | -1.1 |
| O=C=C(CS)CC(=O)O -> CC(=C=O)CS + O=C=O | loss of carbon dioxide | -7.3 | -18.2 |
| O=C=C(C[N+](=O)[O-])C1CCC1 + C -> CC1CCC1 + O=C=CC[N+](=O)[O-] | exchange of groups with methane | 5.2 | 3.0 |
| O=C=C(C[N+](=O)[O-])C1CCC1 + ClCl -> O=C=C(C[N+](=O)[O-])C1(Cl)CCC1 + Cl | chlorination of a saturated carbon | -32.4 | -31.2 |
| O=C=C(C[N+](=O)[O-])C1CCC1 + C -> CC[N+](=O)[O-] + O=C=CC1CCC1 | exchange of groups with methane | 2.2 | -0.2 |
| O=C=C(C[N+](=O)[O-])C1CCC1 + ClCl -> O=C=C(C[N+](=O)[O-])C1CC(Cl)C1 + Cl | chlorination of a saturated carbon | -31.0 | -30.3 |